# Vibrations, calculated (isolated molecules, harmonic)

## C=CC/C=C\N[C@H](C=C)OC(F)(F)F, C9H12F3NO

Frequencies (harmonic, cm-1): 25, 34, 47, 59, 76, 105, 127, 170, 180, 231, 244, 272, 376, 393, 429, 438, 476, 529, 559, 586, 619, 644, 648, 674, 710, 729, 753, 863, 878, 947, 950, 956, 967, 973, 1000, 1010, 1017, 1028, 1092, 1108, 1149, 1178, 1214, 1250, 1266, 1285, 1312, 1325, 1329, 1345, 1360, 1411, 1430, 1449, 1454, 1486, 1525, 1689, 1703, 1720, 2998, 3068, 3076, 3142, 3154, 3164, 3185, 3188, 3210, 3241, 3260, 3562
Zero-point energy: 533 kJ/mol
Entropy at 298.15 K (vibrations below 60 cm^-1 counted as 60): 511.6 J/(mol K)
Rotational constants (GHz): 1.000, 0.410, 0.369

## C=CC[C@H]1C=C(C2CCC2)C1, C11H16

Frequencies (harmonic, cm-1): 34, 53, 88, 94, 116, 188, 208, 232, 372, 390, 436, 475, 496, 552, 635, 707, 783, 815, 840, 859, 896, 915, 933, 935, 938, 948, 955, 989, 1007, 1019, 1024, 1036, 1076, 1092, 1120, 1169, 1201, 1205, 1211, 1232, 1246, 1253, 1257, 1258, 1271, 1283, 1299, 1323, 1339, 1359, 1375, 1457, 1478, 1482, 1487, 1491, 1516, 1679, 1693, 3017, 3035, 3039, 3055, 3056, 3062, 3067, 3069, 3092, 3116, 3120, 3133, 3136, 3146, 3191, 3234
Zero-point energy: 630 kJ/mol
Entropy at 298.15 K (vibrations below 60 cm^-1 counted as 60): 441.0 J/(mol K)
Rotational constants (GHz): 3.280, 0.451, 0.439

## C=CCO[C@H](C=C)[C@@H]1CO1, C8H12O2

Frequencies (harmonic, cm-1): 66, 78, 93, 122, 149, 187, 233, 250, 320, 369, 416, 541, 561, 585, 633, 693, 832, 877, 900, 934, 946, 955, 988, 1004, 1018, 1019, 1030, 1048, 1062, 1107, 1150, 1162, 1176, 1197, 1274, 1307, 1315, 1319, 1330, 1389, 1409, 1441, 1447, 1451, 1503, 1528, 1694, 1697, 2997, 3039, 3081, 3120, 3127, 3147, 3153, 3158, 3165, 3226, 3247, 3255
Zero-point energy: 488 kJ/mol
Entropy at 298.15 K (vibrations below 60 cm^-1 counted as 60): 424.2 J/(mol K)
Rotational constants (GHz): 1.771, 1.101, 0.771